**Bond dissociation enthalpies (computed, isolated molecules, 298.15 K, ±1.9 kJ/mol)**

CCOC(=O)CCN:

{"bond": "C-C", "radicals_formed": "[CH3] + [CH2]OC(=O)CCN", "bond_dissociation_enthalpy_kj_per_mol": 378}
{"bond": "C-O", "radicals_formed": "[CH2]C + NCCC([O])=O", "bond_dissociation_enthalpy_kj_per_mol": 377}
{"bond": "C-O", "radicals_formed": "CC[O] + NCC[C]=O", "bond_dissociation_enthalpy_kj_per_mol": 422}
{"bond": "C-C", "radicals_formed": "CCO[C]=O + [CH2]CN", "bond_dissociation_enthalpy_kj_per_mol": 398}
{"bond": "C-C", "radicals_formed": "[CH2]C(=O)OCC + [CH2]N", "bond_dissociation_enthalpy_kj_per_mol": 336}
{"bond": "C-N", "radicals_formed": "[CH2]CC(=O)OCC + [NH2]", "bond_dissociation_enthalpy_kj_per_mol": 364}
{"bond": "C-H", "radicals_formed": "[CH2]COC(=O)CCN + [H]", "bond_dissociation_enthalpy_kj_per_mol": 431}
{"bond": "C-H", "radicals_formed": "C[CH]OC(=O)CCN + [H]", "bond_dissociation_enthalpy_kj_per_mol": 409}
{"bond": "C-H", "radicals_formed": "CCOC(=O)[CH]CN + [H]", "bond_dissociation_enthalpy_kj_per_mol": 404}
{"bond": "C-H", "radicals_formed": "CCOC(=O)C[CH]N + [H]", "bond_dissociation_enthalpy_kj_per_mol": 385}
{"bond": "N-H", "radicals_formed": "CCOC(=O)CC[NH] + [H]", "bond_dissociation_enthalpy_kj_per_mol": 423}

CC(=O)CCCC(C)=O:

{"bond": "C-C", "radicals_formed": "[CH3] + CC(=O)CCC[C]=O", "bond_dissociation_enthalpy_kj_per_mol": 354}
{"bond": "C-C", "radicals_formed": "C[C]=O + [CH2]CCC(C)=O", "bond_dissociation_enthalpy_kj_per_mol": 354}
{"bond": "C-C", "radicals_formed": "[CH2]C(C)=O + [CH2]CC(C)=O", "bond_dissociation_enthalpy_kj_per_mol": 355}
{"bond": "C-H", "radicals_formed": "[CH2]C(=O)CCCC(C)=O + [H]", "bond_dissociation_enthalpy_kj_per_mol": 403}
{"bond": "C-H", "radicals_formed": "CC(=O)[CH]CCC(C)=O + [H]", "bond_dissociation_enthalpy_kj_per_mol": 384}
{"bond": "C-H", "radicals_formed": "CC(=O)C[CH]CC(C)=O + [H]", "bond_dissociation_enthalpy_kj_per_mol": 414}

CCBr:

{"bond": "C-C", "radicals_formed": "[CH3] + [CH2]Br", "bond_dissociation_enthalpy_kj_per_mol": 378}
{"bond": "C-Br", "radicals_formed": "[CH2]C + [Br]", "bond_dissociation_enthalpy_kj_per_mol": 296}
{"bond": "C-H", "radicals_formed": "[CH2]CBr + [H]", "bond_dissociation_enthalpy_kj_per_mol": 417}
{"bond": "C-H", "radicals_formed": "C[CH]Br + [H]", "bond_dissociation_enthalpy_kj_per_mol": 413}